Calculated interaction energies (isolated molecules, molecules kept rigid in the shapes that they have in contact, zero with the same shapes far apart, ±0.1 kcal/mol):

C=NCC=O and CC(=O)O, O···H:

distance (Å),interaction energy (kcal/mol)
1.40,-3.7
1.60,-9.4
1.80,-10.6
2.00,-10.0
2.20,-8.7
2.50,-6.7
2.80,-5.1
3.30,-3.2
3.80,-2.0
4.80,-1.0
5.80,-0.5
7.80,-0.2

CC(C)F and CF, C···F:

distance (Å),interaction energy (kcal/mol)
2.88,-0.9
3.08,-2.5
3.28,-2.8
3.48,-2.7
3.68,-2.3
3.98,-1.8
4.28,-1.3
4.78,-0.8
5.28,-0.6
6.28,-0.3
7.28,-0.2
9.28,-0.1